Geometry and vibrations, calculated (isolated molecules, Å, at the energy minimum)

O=C(NCO)OCCO, C4H9NO4

Vibrational wavenumbers, cm⁻¹: 34, 70, 96, 109, 159, 194, 289, 314, 348, 429, 478, 488, 512, 596, 738, 800, 870, 909, 958, 1048, 1072, 1090, 1113, 1132, 1166, 1238, 1261, 1279, 1316, 1389, 1404, 1414, 1441, 1446, 1504, 1508, 1508, 1543, 1783, 3030, 3072, 3081, 3116, 3133, 3154, 3650, 3808, 3841
Zero-point energy: 388.4 kJ/mol
Entropy at 298.15 K (vibrations below 60 cm^-1 counted as 60): 414.8 J/(mol K)
Rotational constants (GHz): 4.214, 0.699, 0.664

18
O=C(NCO)OCCO C4H9NO4
O -1.02 -1.24 -0.60
C 0.02 -0.70 -0.29
N 1.24 -1.01 -0.81
C 1.26 -1.91 -1.94
O 0.64 -1.39 -3.08
O 0.12 0.29 0.62
C -1.14 0.69 1.20
C -0.82 1.82 2.15
O -0.30 2.95 1.47
H 1.96 -0.33 -0.71
H 0.79 -2.84 -1.63
H 2.30 -2.10 -2.19
H -0.30 -1.37 -2.90
H -1.81 1.02 0.41
H -1.58 -0.15 1.72
H -1.74 2.14 2.63
H -0.13 1.47 2.92
H 0.49 2.67 1.01

O=C(NCO)OCO, C3H7NO4

Vibrational wavenumbers, cm⁻¹: 69, 79, 121, 158, 242, 336, 396, 466, 476, 529, 566, 656, 727, 808, 904, 986, 1060, 1081, 1093, 1138, 1154, 1264, 1311, 1324, 1413, 1422, 1446, 1458, 1507, 1521, 1556, 1758, 3076, 3083, 3157, 3179, 3654, 3791, 3811
Zero-point energy: 315.7 kJ/mol
Entropy at 298.15 K (vibrations below 60 cm^-1 counted as 60): 378.9 J/(mol K)
Rotational constants (GHz): 5.849, 1.064, 0.995

15
O=C(NCO)OCO C3H7NO4
O -0.61 -0.93 -0.12
C 0.17 0.01 -0.07
N -0.18 1.29 -0.32
C -1.58 1.59 -0.51
O -2.35 1.42 0.64
O 1.47 -0.11 0.23
C 1.86 -1.46 0.55
O 1.81 -2.28 -0.55
H 0.45 2.01 -0.00
H -1.95 0.96 -1.32
H -1.66 2.63 -0.80
H -2.40 0.47 0.80
H 2.89 -1.37 0.86
H 1.22 -1.80 1.36
H 0.87 -2.43 -0.73